Geometry, computed (gas phase, Å, at the energy minimum)

7
CHClN4
N -0.722 0.662 0.125
C -0.645 -0.659 0.158
N 0.595 -1.135 -0.080
N 0.539 0.958 -0.146
N 1.343 -0.078 -0.274
H 0.864 1.904 -0.249
Cl -1.974 -1.653 0.466
SMILES: Clc1nn[nH]n1

14
C4H6N2O2
H -0.867 -1.518 -2.794
N 1.167 0.413 1.972
H 1.676 1.189 2.370
C -0.160 -0.357 0.106
H 0.290 0.312 2.467
O -0.977 -0.842 0.840
C 0.903 0.636 0.569
C -1.094 -1.426 -1.739
H -2.067 -0.967 -1.591
H 1.804 0.466 -0.019
O -0.068 -0.575 -1.202
H -1.070 -2.394 -1.249
N 0.048 3.070 0.027
C 0.416 1.995 0.241
SMILES: COC(=O)[C@H](N)C#N